## Computed bond strengths (isolated molecules, 298.15 K, ±2 kJ/mol)

### COC(=O)c1ccc(C=O)cn1

bond: radicals formed | bond dissociation enthalpy (kJ/mol)
C-O: [CH3] + [O]C(=O)c1ccc(C=O)cn1 | 369.5
C-O: C[O] + O=[C]c1ccc(C=O)cn1 | 422.9
C-C: CO[C]=O + O=Cc1cc[c]nc1 | 417.5
C-C: COC(=O)c1cc[c]cn1 + [CH]=O | 410.9
C-H: [CH2]OC(=O)c1ccc(C=O)cn1 + [H] | 415.2
C-H: COC(=O)c1[c]cc(C=O)cn1 + [H] | 481.9
C-H: COC(=O)c1c[c]c(C=O)cn1 + [H] | 474.5
C-H: COC(=O)c1ccc([C]=O)cn1 + [H] | 382.2
C-H: COC(=O)c1ccc(C=O)[c]n1 + [H] | 449.6

### COCC(CC=O)c1ccc(OC)cc1

C-O: [CH3] + COc1ccc(C(C[O])CC=O)cc1 | 346.7
C-O: C[O] + [CH2]C(CC=O)c1ccc(OC)cc1 | 361.4
C-C: [CH2]OC + COc1ccc([CH]CC=O)cc1 | 310.9
C-C: COC[CH]c1ccc(OC)cc1 + [CH2]C=O | 300.2
C-C: [CH2]C(COC)c1ccc(OC)cc1 + [CH]=O | 350.7
C-C: COC[CH]CC=O + COc1cc[c]cc1 | 430.0
C-O: COCC(CC=O)c1cc[c]cc1 + C[O] | 425.5
C-O: COCC(CC=O)c1ccc([O])cc1 + [CH3] | 267.8
C-H: [CH2]OCC(CC=O)c1ccc(OC)cc1 + [H] | 402.8
C-H: CO[CH]C(CC=O)c1ccc(OC)cc1 + [H] | 396.6
C-H: COC[C](CC=O)c1ccc(OC)cc1 + [H] | 371.5
C-H: COCC([CH]C=O)c1ccc(OC)cc1 + [H] | 382.5
C-H: COCC(C[C]=O)c1ccc(OC)cc1 + [H] | 372.9
C-H: COCC(CC=O)c1[c]cc(OC)cc1 + [H] | 465.1
C-H: COCC(CC=O)c1c[c]c(OC)cc1 + [H] | 470.4
C-H: [CH2]Oc1ccc(C(CC=O)COC)cc1 + [H] | 407.7